Conformers (computed, gas phase, atoms numbered as in the SMILES, hydrogens last, from a machine-learned potential, ±0.1 kcal/mol)

NCOc1cccc(C=O)c1:

conformer	shape	energy above the lowest (kcal/mol)
1	H12-N1-C2-O3 -57°; N1-C2-O3-C4 -74°; C2-O3-C4-C5 176°; C7-C8-C9-O10 -179°	0.00
2	H12-N1-C2-O3 -60°; N1-C2-O3-C4 180°; C2-O3-C4-C5 0°; C7-C8-C9-O10 0°	0.76
3	H12-N1-C2-O3 -60°; N1-C2-O3-C4 180°; C2-O3-C4-C5 180°; C7-C8-C9-O10 0°	0.83
4	H12-N1-C2-O3 -59°; N1-C2-O3-C4 -73°; C2-O3-C4-C5 -6°; C7-C8-C9-O10 1°	0.97
5	H12-N1-C2-O3 -63°; N1-C2-O3-C4 73°; C2-O3-C4-C5 -174°; C7-C8-C9-O10 1°	1.06

COCOC(=O)/C=C/[C@@H]1CO1:

conformer	shape	energy above the lowest (kcal/mol)
1	C1-O2-C3-O4 -74°; O2-C3-O4-C5 102°; C3-O4-C5-O6 0°; O4-C5-C7-C8 -180°; C7-C8-C9-C10 69°	0.00
2	C1-O2-C3-O4 69°; O2-C3-O4-C5 177°; C3-O4-C5-O6 0°; O4-C5-C7-C8 179°; C7-C8-C9-C10 67°	0.42
3	C1-O2-C3-O4 70°; O2-C3-O4-C5 179°; C3-O4-C5-O6 0°; O4-C5-C7-C8 -178°; C7-C8-C9-C10 71°	0.43
4	C1-O2-C3-O4 -70°; O2-C3-O4-C5 -178°; C3-O4-C5-O6 1°; O4-C5-C7-C8 180°; C7-C8-C9-C10 68°	0.49
5	C1-O2-C3-O4 71°; O2-C3-O4-C5 -177°; C3-O4-C5-O6 -1°; O4-C5-C7-C8 2°; C7-C8-C9-C10 -149°	0.58

COCOC(=O)/C=C\[C@@H]1CO1:

conformer	shape	energy above the lowest (kcal/mol)
1	C1-O2-C3-O4 -76°; O2-C3-O4-C5 100°; C3-O4-C5-O6 0°; O4-C5-C7-C8 -178°; C7-C8-C9-C10 -140°	0.00
2	C1-O2-C3-O4 68°; O2-C3-O4-C5 85°; C3-O4-C5-O6 4°; O4-C5-C7-C8 -175°; C7-C8-C9-C10 -140°	0.06
3	C1-O2-C3-O4 71°; O2-C3-O4-C5 174°; C3-O4-C5-O6 0°; O4-C5-C7-C8 -175°; C7-C8-C9-C10 -141°	0.39
4	C1-O2-C3-O4 -71°; O2-C3-O4-C5 177°; C3-O4-C5-O6 0°; O4-C5-C7-C8 -176°; C7-C8-C9-C10 -141°	0.46
5	C1-O2-C3-O4 70°; O2-C3-O4-C5 179°; C3-O4-C5-O6 0°; O4-C5-C7-C8 7°; C7-C8-C9-C10 -137°	1.70

C=C[C@@H](NC(C)=O)S/C=C/c1ccco1:

conformer	shape	energy above the lowest (kcal/mol)
1	C1-C2-C3-N4 7°; C2-C3-N4-C5 -138°; C3-N4-C5-C6 -168°; C2-C3-S8-C9 176°; C3-S8-C9-C10 141°	0.00
2	C1-C2-C3-N4 1°; C2-C3-N4-C5 -133°; C3-N4-C5-C6 -173°; C2-C3-S8-C9 -62°; C3-S8-C9-C10 -135°	0.70
3	C1-C2-C3-N4 128°; C2-C3-N4-C5 -139°; C3-N4-C5-C6 -173°; C2-C3-S8-C9 -176°; C3-S8-C9-C10 141°	1.06
4	C1-C2-C3-N4 0°; C2-C3-N4-C5 -132°; C3-N4-C5-C6 -172°; C2-C3-S8-C9 -63°; C3-S8-C9-C10 -133°	1.98